Computed reaction thermochemistry (gas phase, 298.15 K, machine-learned potential, ±3 kJ/mol)

| reaction | type | ΔH (kJ/mol) |
| --- | --- | --- |
| CC(=O)NCOP(=O)(O)OP(=O)(O)O + ClCl ⇌ O=C(CCl)NCOP(=O)(O)OP(=O)(O)O + Cl | chlorination of a saturated carbon | -101.6 |
| CC(=O)NCOP(=O)(O)OP(=O)(O)O + O ⇌ CC(=O)NCO + O=P(O)(O)OP(=O)(O)O | hydrolysis of the phosphate | 9.7 |
| CC(C)COP(=O)(O)OP(=O)(O)O + C ⇌ CC(C)C + COP(=O)(O)OP(=O)(O)O | exchange of groups with methane | 27.6 |
| CC(C)COP(=O)(O)OP(=O)(O)O + O ⇌ CC(C)CO + O=P(O)(O)OP(=O)(O)O | hydrolysis of the phosphate | 17.5 |